Calculated electron affinities of radicals (isolated molecules, 298.15 K, machine-learned potential, ±0.5 kcal/mol)

radical: anion, electron affinity (kcal/mol)
[NH]NC#Cn1ccnc1: [NH-]NC#Cn1ccnc1, 30.6
N[N]C#Cn1ccnc1: N[N-]C#Cn1ccnc1, 48.3
[CH2]C(=O)OC1COOC1: [CH2-]C(=O)OC1COOC1, 48.9
C[C](F)C=O: C[C-](F)C=O, 36.2